# Electron affinities of radicals, computed (gas phase, 298.15 K, machine-learned potential, ±0.6 kcal/mol)

| radical | anion | electron affinity (kcal/mol) |
| --- | --- | --- |
| COc1ccc(C2CC[C](C(C)=O)C2)cc1 | COc1ccc(C2CC[C-](C(C)=O)C2)cc1 | 35.8 |
| [CH2]C(=O)C1CCC(c2ccc(OC)cc2)C1 | [CH2-]C(=O)C1CCC(c2ccc(OC)cc2)C1 | 48.5 |
| COc1ccc(C2CCC([CH]C#N)C2)cc1 | COc1ccc(C2CCC([CH-]C#N)C2)cc1 | 37.6 |